Relaxed molecules: computed positions (Å); atoms in no particular order

{"atoms": ["H", "H", "C", "Cl", "O", "C", "C", "H", "H", "H", "H", "H", "C", "H", "C", "C", "C", "H", "O", "C"],
 "positions": [[-0.5, -1.69, 3.63], [1.11, 1.02, -3.55], [-0.04, -1.08, 2.87], [-1.95, 1.83, -0.22], [-0.3, -0.41, -3.45], [0.47, 0.36, -2.93], [1.1, 0.28, 1.53], [0.6, 1.56, -1.19], [1.71, 0.21, -1.24], [1.56, 0.1, 3.73], [-2.07, 0.07, -1.77], [-0.28, -1.35, -1.0], [-1.74, 0.13, -0.74], [1.79, 1.01, 1.16], [0.97, -0.19, 2.88], [-0.29, -0.33, -0.61], [0.67, 0.5, -1.45], [-2.38, -0.47, -0.1], [-0.56, -1.21, 1.62], [0.14, -0.37, 0.81]]}

Bonds of each atom but hydrogen, with their lengths:
C3: H1 1.08, C15 1.35, O19 1.36
Cl4: C13 1.79
O5: C6 1.21
C6: H2 1.11, O5 1.21, C17 1.50
C7: H14 1.07, C15 1.44, C20 1.36
C13: Cl4 1.79, H11 1.08, C16 1.53, H18 1.09
C15: C3 1.35, C7 1.44, H10 1.07
C16: H12 1.09, C13 1.53, C17 1.52, C20 1.48
C17: C6 1.50, H8 1.09, H9 1.10, C16 1.52
O19: C3 1.36, C20 1.36
C20: C7 1.36, C16 1.48, O19 1.36

Double bond: O5=C6
Aromatic bonds: C3:C15, C3:O19, C7:C15, C7:C20, O19:C20

C16 [C@H]: H12, C13, C20 anticlockwise seen from C17

SMILES: O=CC[C@H](CCl)c1ccco1

Atoms in the order of the SMILES: O5, C6, C17, C16, C13, Cl4, C20, C7, C15, C3, O19


{"atoms": ["H", "C", "H", "H", "F", "H", "H", "H", "C", "H", "H", "H", "C", "N", "C", "F", "H", "C", "F"],
 "positions": [[0.27, 2.67, -0.34], [0.43, 0.52, -0.32], [-1.29, -0.7, -0.79], [0.16, -2.23, 0.48], [-1.56, 1.85, -0.36], [1.22, -0.33, 1.48], [-0.75, -0.14, 2.75], [1.47, 0.59, -0.66], [0.35, -1.99, -0.56], [-0.09, -0.61, -2.09], [-0.22, 1.89, -1.86], [0.8, 1.37, 1.61], [-0.23, -0.68, -1.0], [-0.81, -0.05, 1.75], [-0.22, 1.81, -0.77], [1.7, -2.01, -0.76], [-1.53, 0.64, 1.55], [0.47, 0.4, 1.21], [-0.17, -3.0, -1.32]]}

Bonds of each atom but hydrogen, with their lengths:
C2: H8 1.10, C13 1.53, C15 1.51, C18 1.54
F5: C15 1.40
C9: H4 1.08, C13 1.50, F16 1.36, F19 1.37
C13: C2 1.53, H3 1.08, C9 1.50, H10 1.10
N14: H7 1.01, H17 1.02, C18 1.46
C15: H1 1.08, C2 1.51, F5 1.40, H11 1.09
F16: C9 1.36
C18: C2 1.54, H6 1.08, H12 1.10, N14 1.46
F19: C9 1.37

C2 [C@H]: H8, C15, C13 anticlockwise seen from C18

SMILES: NC[C@H](CF)CC(F)F

Atoms in the order of the SMILES: N14, C18, C2, C15, F5, C13, C9, F16, F19


{"atoms": ["C", "C", "C", "H", "C", "Cl", "H", "H", "O", "H", "H", "H", "H", "H", "H", "H", "P"],
 "positions": [[1.12, -0.35, -0.26], [1.85, -0.91, 0.94], [-1.29, 0.02, -1.71], [-0.59, 2.11, 0.38], [-1.06, 1.25, 0.85], [1.99, 0.3, 2.25], [1.54, 0.61, -0.56], [-2.37, 0.16, -1.67], [-1.21, -1.5, 0.6], [1.27, -1.05, -1.09], [-2.14, 1.38, 0.86], [2.87, -1.2, 0.69], [-0.7, 1.16, 1.87], [1.31, -1.76, 1.36], [-0.83, 0.91, -2.15], [-1.07, -0.85, -2.32], [-0.68, -0.27, -0.04]]}

Bonds of each atom but hydrogen, with their lengths:
C1: C2 1.51, H7 1.09, H10 1.10, P17 1.82
C2: C1 1.51, Cl6 1.79, H12 1.09, H14 1.09
C3: H8 1.09, H15 1.09, H16 1.09, P17 1.80
C5: H4 1.09, H11 1.09, H13 1.09, P17 1.80
Cl6: C2 1.79
O9: P17 1.48
P17: C1 1.82, C3 1.80, C5 1.80, O9 1.48

Double bond: O9=P17

SMILES: CP(C)(=O)CCCl

Atoms in the order of the SMILES: C3, P17, C5, O9, C1, C2, Cl6


{"atoms": ["H", "C", "O", "O", "H", "C", "C", "H", "C", "H", "C", "H", "C", "H", "C", "H", "O", "N", "C", "H", "N", "H", "C", "O", "H", "C"],
 "positions": [[0.62, -3.0, -0.16], [1.09, -2.02, -0.26], [3.54, -0.24, 0.74], [1.72, 0.9, 1.16], [0.77, -1.5, 1.82], [-0.36, 0.97, -2.1], [-1.24, -1.09, -0.46], [2.3, -2.34, 1.5], [-1.69, 0.92, -1.71], [1.94, -2.14, -0.93], [0.53, -0.01, -1.68], [1.57, 0.03, -1.98], [0.1, -1.04, -0.84], [-1.58, -1.88, 0.2], [1.6, -1.6, 1.13], [-2.39, 1.68, -2.04], [-2.19, 2.94, 1.29], [0.39, 0.78, 1.54], [-0.21, 1.86, 1.3], [-3.17, -0.16, -0.58], [-1.63, 1.91, 1.64], [-0.02, 1.76, -2.75], [-2.14, -0.12, -0.89], [-2.13, 0.98, 2.23], [0.18, 2.76, 0.84], [2.39, -0.32, 1.01]]}

Bonds of each atom but hydrogen, with their lengths:
C2: H1 1.09, H10 1.09, C13 1.51, C15 1.54
O3: C26 1.18
O4: N18 1.39, C26 1.40
C6: C9 1.39, C11 1.39, H22 1.08
C7: C13 1.39, H14 1.08, C23 1.39
C9: C6 1.39, H16 1.08, C23 1.40
C11: C6 1.39, H12 1.08, C13 1.40
C13: C2 1.51, C7 1.39, C11 1.40
C15: C2 1.54, H5 1.08, H8 1.08, C26 1.51
O17: N21 1.22
N18: O4 1.39, C19 1.26
C19: N18 1.26, N21 1.46, H25 1.08
N21: O17 1.22, C19 1.46, O24 1.21
C23: C7 1.39, C9 1.40, H20 1.08
O24: N21 1.21
C26: O3 1.18, O4 1.40, C15 1.51

Double bonds: O3=C26, O17=N21, N18=C19
Aromatic bonds: C6:C9, C6:C11, C7:C13, C7:C23, C9:C23, C11:C13

N18=C19 E: O4 and N21 on opposite sides

SMILES: O=C(CCc1ccccc1)O/N=C/[N+](=O)[O-]

Atoms in the order of the SMILES: O3, C26, C15, C2, C13, C7, C23, C9, C6, C11, O4, N18, C19, N21, O17, O24